## Reaction enthalpies from bond strengths (calculated, isolated molecules, 298.15 K, bond dissociation enthalpies in kJ/mol, from a machine-learned potential, ±2 kJ/mol)

CC(C)C1CCCCC1C + bromine (BrBr) → bromomethane (CBr) + CC(Br)C1CCCCC1C; broken C-C in CC(C)C1CCCCC1C 360, Br-Br in bromine (BrBr) 192; formed C-Br in bromomethane (CBr) 294, C-Br in CC(Br)C1CCCCC1C 294; ΔH 552 - 588 = -36 kJ/mol